**Electron affinities of radicals, computed (isolated molecules, 298.15 K, machine-learned potential, ±0.02 eV)**

radical	anion	electron affinity (eV)
C#CCNC(=S)[N]P(C)C	C#CCNC(=S)[N-]P(C)C	2.640
C=C(C)NC(=S)[N]P(C)C	C=C(C)NC(=S)[N-]P(C)C	2.667
C=C[N]C(=S)NC1CCC1	C=C[N-]C(=S)NC1CCC1	2.677
C=C(C)[N]C(=S)NP(C)C	C=C(C)[N-]C(=S)NP(C)C	2.690
[CH2]C(=O)CNC(=S)NC(=C)C	C=C(C)NC(=S)NCC([CH2-])=O	2.823
C=CCNC([NH])=S	C=CCNC([NH-])=S	2.829
C=C(C)[N]C(=S)NCC(C)=O	C=C(C)[N-]C(=S)NCC(C)=O	2.887
C#CC[N]C(=S)NP(C)C	C#CC[N-]C(=S)NP(C)C	2.958
C=C[N]C(=S)NCF	C=C[N-]C(=S)NCF	2.981
C=CC[N]C(N)=S	C=CC[N-]C(N)=S	3.006
C=CNC(=S)[N]C1CCC1	C=CNC(=S)[N-]C1CCC1	3.086
C=C(C)[N]C(=S)NS(C)=O	C=C(C)[N-]C(=S)NS(C)=O	3.146
C#CCNC(=S)[N]Cl	C#CCNC(=S)[N-]Cl	3.157
C=C[N]C(=S)Nc1ccc(Cl)cc1	C=C[N-]C(=S)Nc1ccc(Cl)cc1	3.161
C#CNC(=S)[N]c1ccccc1	C#CNC(=S)[N-]c1ccccc1	3.163
C=C[N]C(=S)NCl	C=C[N-]C(=S)NCl	3.172
C=CNC(=S)[N]c1ccc(Cl)cc1	C=CNC(=S)[N-]c1ccc(Cl)cc1	3.215
C=CNC(=S)[N]Cl	C=CNC(=S)[N-]Cl	3.259
C=C(C)NC(=S)[N]S(C)=O	C=C(C)NC(=S)[N-]S(C)=O	3.307
C#C[N]C(=S)Nc1ccccc1	C#C[N-]C(=S)Nc1ccccc1	3.313
C#CC[N]C(=S)NCF	C#CC[N-]C(=S)NCF	3.321
C#CCNC(=S)[N]CF	C#CCNC(=S)[N-]CF	3.333
[C]#CNC(=S)Nc1ccccc1	[C-]#CNC(=S)Nc1ccccc1	3.371
C=C(C)NC(=S)[N]CC(C)=O	C=C(C)NC(=S)[N-]CC(C)=O	3.417
C=CNC(=S)[N]CF	C=CNC(=S)[N-]CF	3.457
C#CC[N]C(=S)NCl	C#CC[N-]C(=S)NCl	3.498
[C]#CCNC(=S)NCl	[C-]#CCNC(=S)NCl	3.747
[C]#CCNC(=S)NP(C)C	[C-]#CCNC(=S)NP(C)C	3.777
[C]#CCNC(=S)NCF	[C-]#CCNC(=S)NCF	3.889